**Calculated vibrations of CO[C@@]1([C@H](O)c2cccc(C(F)F)c2)C[C@@H]2CCCO[C@@H]2N1, C16H21F2NO3 (gas phase, harmonic)**

Frequencies (harmonic, cm-1): 10, 21, 44, 63, 74, 105, 113, 126, 149, 170, 187, 223, 239, 253, 285, 294, 303, 341, 346, 359, 362, 378, 413, 449, 470, 493, 518, 527, 561, 585, 587, 629, 650, 661, 674, 699, 715, 752, 810, 827, 832, 862, 883, 889, 900, 913, 922, 940, 958, 965, 1002, 1015, 1018, 1035, 1061, 1080, 1083, 1089, 1097, 1117, 1124, 1133, 1141, 1148, 1169, 1183, 1184, 1195, 1195, 1214, 1232, 1244, 1260, 1271, 1289, 1303, 1307, 1326, 1347, 1355, 1359, 1367, 1374, 1375, 1378, 1390, 1406, 1413, 1424, 1445, 1467, 1470, 1483, 1483, 1492, 1497, 1502, 1511, 1526, 1531, 1645, 1663, 2990, 2992, 3014, 3026, 3028, 3046, 3065, 3079, 3080, 3087, 3095, 3100, 3116, 3142, 3142, 3176, 3195, 3200, 3214, 3565, 3665
Zero-point energy: 225.8 kcal/mol
Entropy at 298.15 K (vibrations below 60 cm^-1 counted as 60): 600.6 J/(mol K)
Rotational constants (GHz): 0.592, 0.157, 0.144